Reaction enthalpies from bond strengths (computed, gas phase, 298.15 K, bond dissociation enthalpies in kJ/mol, from a machine-learned potential, ±2 kJ/mol)

CC(=O)OC1CCC1=O + S (hydrogen sulfide) → CC(=O)OS + O=C1CCC1: ΔH 74.1 kJ/mol
  broken: O-C in CC(=O)OC1CCC1=O 340.2, S-H in S (hydrogen sulfide) 380.5
  formed: O-S in CC(=O)OS 255.4, C-H in O=C1CCC1 391.2

O=C(O)c1ccccc1NCC1CCCSC1 + C (methane) → Cc1ccccc1NCC1CCCSC1 + O=CO (formic acid): ΔH 59.0 kJ/mol
  broken: C-C in O=C(O)c1ccccc1NCC1CCCSC1 464.5, C-H in C (methane) 438.0
  formed: C-C in Cc1ccccc1NCC1CCCSC1 431.9, C-H in O=CO (formic acid) 411.6